## Bonds broken and formed (calculated, isolated molecules, 298.15 K, bond dissociation enthalpies in kJ/mol, from a machine-learned potential, ±2 kJ/mol)

CCCC#CCSC + methane (C) → CCSC + C#CCCC: ΔH 24.1 kJ/mol
  broken: C-C in CCCC#CCSC 485.6, C-H in methane (C) 438.0
  formed: C-C in CCSC 342.5, C-H in C#CCCC 557.0